Calculated positions (Å), relaxed molecules. Atoms in the order of the SMILES, hydrogens last

{"atoms": ["C", "P", "C", "C", "S", "C", "C", "C", "O", "O", "H", "H", "H", "H", "H", "H", "H", "H", "H", "H", "H"],
 "positions": [[-0.036, 1.492, 2.689], [0.707, 0.009, 1.93], [-0.768, -1.086, 1.818], [0.908, 0.511, 0.195], [0.972, 2.07, -0.274], [1.196, -0.632, -0.76], [0.777, -0.374, -2.193], [-0.716, -0.247, -2.319], [-1.516, -0.471, -1.447], [-1.08, 0.137, -3.558], [0.704, 2.286, 2.75], [-0.89, 1.848, 2.115], [-0.35, 1.227, 3.699], [-1.114, -1.26, 2.836], [-0.502, -2.048, 1.389], [-1.565, -0.637, 1.229], [2.274, -0.809, -0.727], [0.719, -1.542, -0.395], [1.092, -1.195, -2.839], [1.23, 0.536, -2.584], [-2.044, 0.186, -3.556]]}

SMILES: CP(C)C(=S)CCC(=O)O


{"atoms": ["C", "P", "C", "C", "O", "C", "S", "C", "O", "O", "H", "H", "H", "H", "H", "H", "H", "H", "H", "H", "H"],
 "positions": [[-3.148, 0.134, -0.175], [-1.752, 1.142, -0.816], [-1.261, 0.1, -2.243], [-0.51, 0.606, 0.419], [-0.072, -0.779, 0.455], [0.853, 0.215, 0.062], [2.152, 0.529, 1.238], [2.987, -1.022, 1.292], [3.012, 1.507, 0.642], [1.555, 0.757, 2.52], [-2.872, -0.916, -0.073], [-3.463, 0.52, 0.793], [-3.99, 0.221, -0.861], [-2.095, 0.081, -2.942], [-0.409, 0.54, -2.76], [-1.026, -0.92, -1.94], [-0.63, 1.022, 1.415], [1.199, 0.193, -0.965], [3.392, -1.243, 0.308], [3.791, -0.905, 2.015], [2.283, -1.781, 1.62]]}

SMILES: CP(C)[C@H]1O[C@@H]1S(C)(=O)=O


{"atoms": ["C", "C", "O", "C", "C", "C", "O", "C", "Si", "H", "H", "H", "H", "H", "H", "H", "H", "H", "H", "H", "H"],
 "positions": [[2.705, -1.771, 1.254], [1.567, -0.791, 1.292], [1.07, -0.441, 2.345], [1.083, -0.266, -0.04], [0.105, 0.908, 0.034], [-1.31, 0.502, 0.333], [-1.526, 0.035, 1.586], [-2.341, 0.562, -0.529], [-2.366, 1.155, -2.267], [2.922, -2.13, 2.254], [3.589, -1.291, 0.831], [2.452, -2.608, 0.602], [1.969, 0.017, -0.614], [0.639, -1.106, -0.582], [0.126, 1.435, -0.915], [0.441, 1.606, 0.804], [-0.681, -0.001, 2.06], [-3.285, 0.208, -0.121], [-2.736, 0.065, -3.194], [-3.369, 2.227, -2.435], [-1.054, 1.683, -2.697]]}

SMILES: CC(=O)CC/C(O)=C\[SiH3]


{"atoms": ["C", "C", "C", "O", "C", "O", "C", "O", "H", "H", "H", "H", "H", "H", "H", "H", "H", "H", "H", "H"],
 "positions": [[0.24, -2.167, -0.857], [1.098, -0.98, -0.441], [0.456, 0.363, -0.733], [1.376, 1.364, -0.292], [-0.909, 0.588, -0.081], [-1.355, 1.896, -0.422], [-0.906, 0.433, 1.432], [-0.213, 1.504, 2.054], [0.787, -3.098, -0.728], [-0.049, -2.093, -1.905], [-0.673, -2.238, -0.266], [1.341, -1.036, 0.621], [2.049, -1.003, -0.974], [0.312, 0.463, -1.814], [1.029, 2.205, -0.607], [-1.62, -0.123, -0.508], [-1.205, 2.437, 0.36], [-1.93, 0.481, 1.799], [-0.488, -0.534, 1.718], [0.662, 1.538, 1.645]]}

SMILES: CC[C@H](O)[C@H](O)CO


{"atoms": ["C", "C", "O", "C", "C", "C", "O", "C", "H", "H", "H", "H", "H", "H", "H", "H", "H", "H"],
 "positions": [[1.779, 0.024, 0.964], [1.318, 1.12, 0.023], [0.621, 0.43, -1.012], [-0.02, -0.711, -0.452], [-1.515, -0.536, -0.421], [-2.189, 0.499, -1.195], [-1.98, 0.652, 0.217], [0.561, -0.899, 0.962], [2.031, 0.392, 1.957], [2.649, -0.481, 0.546], [2.128, 1.675, -0.445], [0.644, 1.815, 0.529], [0.21, -1.564, -1.096], [-2.072, -1.429, -0.154], [-3.223, 0.36, -1.485], [-1.586, 1.153, -1.808], [0.809, -1.938, 1.168], [-0.165, -0.563, 1.702]]}

SMILES: C1CO[C@H]([C@@H]2CO2)C1


{"atoms": ["C", "N", "C", "C", "C", "C", "C", "C", "C", "C", "Cl", "C", "C", "H", "H", "H", "H", "H", "H", "H", "H", "H", "H", "H", "H", "H", "H"],
 "positions": [[0.988, -1.724, -1.04], [1.242, -1.185, 0.286], [2.429, -1.782, 0.872], [0.109, -1.378, 1.134], [-0.098, -0.416, 2.256], [-1.029, -0.381, 1.068], [-1.053, 0.739, 0.095], [0.024, 1.606, -0.106], [-0.046, 2.629, -1.043], [-1.205, 2.794, -1.79], [-1.293, 4.07, -2.961], [-2.292, 1.953, -1.61], [-2.205, 0.933, -0.67], [0.806, -2.809, -1.018], [1.847, -1.533, -1.681], [0.117, -1.233, -1.47], [2.339, -2.872, 0.984], [2.607, -1.349, 1.855], [3.291, -1.574, 0.239], [-0.188, -2.416, 1.306], [0.62, 0.389, 2.331], [-0.49, -0.778, 3.194], [-2.004, -0.818, 1.239], [0.935, 1.473, 0.456], [0.791, 3.294, -1.197], [-3.188, 2.095, -2.195], [-3.053, 0.274, -0.529]]}

SMILES: CN(C)[C@H]1C[C@H]1c1ccc(Cl)cc1